Tautomers (calculated, isolated molecules, 298.15 K, machine-learned potential, ±0.3 kcal/mol)

tautomer A: tautomer B, ΔH (A to B) (kcal/mol), ΔG (A to B) (kcal/mol), B at equilibrium (%)
N=CCC(F)(F)F: NC=CC(F)(F)F, -1.3, -1.1, 87
N=CCC(F)F: NC=CC(F)F, 0.4, 0.5, 29
N=CCC1CO1: NC=CC1CO1, -0.7, 0.0, 50
NC=CC=C(O)O: NC=CCC(=O)O, -18.3, -19.0, >99
N=CCCC(=O)O: NC=CCC(=O)O, 1.3, 1.5, 7
N=CCC=C(O)O: NC=CCC(=O)O, -20.2, -20.6, >99
N=CCCF: NC=CCF, 1.3, 1.2, 12
N=CCCN: NC=CCN, 0.8, 0.8, 21
N=CCN: NC=CN, -1.1, -0.7, 75
N=CCO: NC=CO, 0.8, 0.6, 27
NCC=O: NC=CO, 4.8, 5.4, <1
N=CCOC(F)(F)F: NC=COC(F)(F)F, -0.6, -0.7, 77
NCC=CC=C(O)O: NCC=CCC(=O)O, -21.6, -19.6, >99
NCC=C=[N+]([O-])O: NCC=C[N+](=O)[O-], -38.8, -37.8, >99
O=C(O)CC=S: O=C(O)C=CS, -6.3, -5.3, >99
OC(O)=CC=S: O=C(O)C=CS, -8.1, -8.9, >99